## Calculated conformers of C=CC[C@@H]1C=C[C@@H](CC(=O)O)C=C1 (isolated molecules, atoms numbered as in the SMILES, hydrogens last, machine-learned potential, ±0.004 eV)

conformer	shape	ΔE (eV)
1	C1-C2-C3-C4 -118°; C2-C3-C4-C5 -170°; C6-C7-C8-C9 -67°; C7-C8-C9-O10 -12°; C8-C9-O11-H25 178°	0.000
2	C1-C2-C3-C4 -117°; C2-C3-C4-C5 -170°; C6-C7-C8-C9 -169°; C7-C8-C9-O10 13°; C8-C9-O11-H25 -178°	0.002
3	C1-C2-C3-C4 -123°; C2-C3-C4-C5 61°; C6-C7-C8-C9 -169°; C7-C8-C9-O10 12°; C8-C9-O11-H25 -178°	0.013
4	C1-C2-C3-C4 123°; C2-C3-C4-C5 65°; C6-C7-C8-C9 -169°; C7-C8-C9-O10 14°; C8-C9-O11-H25 -179°	0.017
5	C1-C2-C3-C4 113°; C2-C3-C4-C5 -172°; C6-C7-C8-C9 -67°; C7-C8-C9-O10 -13°; C8-C9-O11-H25 178°	0.025